# Torsional energies of C=Cc1cc(=O)c2ccccc2o1 (calculated, gas phase, the rest relaxed at each angle, atoms numbered as in the SMILES, hydrogens last, ±0.1 kcal/mol)

C1-C2-C3-C4 angle (degrees): relative energy (kcal/mol)
- -120: 4.8
- -60: 3.6
- 0: 2.0
- 60: 3.6
- 120: 4.8
- 180: 0.0